Geometry and vibrations (computed, isolated molecules, Å, at the energy minimum)

**O=CCOC(=O)C[C@H]1CO1, C6H8O4**

Harmonic vibrations (cm^-1): 30, 50, 87, 99, 140, 172, 288, 315, 348, 389, 460, 579, 671, 745, 798, 803, 868, 883, 909, 960, 978, 1088, 1104, 1116, 1143, 1163, 1175, 1207, 1258, 1296, 1301, 1358, 1397, 1407, 1449, 1459, 1473, 1539, 1797, 1816, 2941, 3054, 3063, 3113, 3121, 3122, 3166, 3209
Zero-point energy: 364 kJ/mol
Entropy at 298.15 K (vibrations below 60 cm^-1 counted as 60): 420.1 J/(mol K)
Rotational constants (GHz): 4.003, 0.617, 0.604

18
C6H8O4
H 3.3691 0.3526 -2.6903
H 0.7871 1.5820 -0.2541
O -3.1548 -0.7088 0.1605
O -0.9303 0.5072 1.1548
H -0.2803 0.8907 -1.4709
C 2.7648 0.7534 -1.8877
H -3.5829 -1.4579 1.9810
O -0.1077 -1.4267 0.3542
C 0.4793 0.6495 -0.7231
H -1.1523 -1.0630 2.4965
H 2.7357 1.8329 -1.8066
O 2.8795 0.0604 -0.6414
C -0.1888 -0.2301 0.2973
C 1.6505 -0.0297 -1.3630
H -2.0787 0.4182 2.8109
C -1.7285 -0.2603 2.0341
C -2.9203 -0.8612 1.3297
H 1.4587 -1.0094 -1.7819

**O=CCOC(=O)CCF, C5H7FO3**

Harmonic vibrations (cm^-1): 31, 61, 88, 120, 154, 230, 295, 325, 387, 490, 589, 657, 729, 790, 869, 881, 894, 1012, 1073, 1094, 1116, 1132, 1219, 1253, 1290, 1302, 1389, 1405, 1414, 1435, 1456, 1464, 1515, 1797, 1816, 2940, 3061, 3064, 3079, 3122, 3129, 3143
Zero-point energy: 319 kJ/mol
Entropy at 298.15 K (vibrations below 60 cm^-1 counted as 60): 404.8 J/(mol K)
Rotational constants (GHz): 4.175, 0.814, 0.784

16
C5H7FO3
C 0.9804 -0.7163 -1.0221
C 0.2202 -0.0421 0.0871
C 2.3245 -1.2095 -0.5533
F 3.1423 -0.1183 -0.2942
H -3.3242 0.9749 1.6134
O -2.7462 -0.5100 0.3803
H 2.8088 -1.8097 -1.3209
C -1.4483 1.4960 0.5711
H 1.0849 -0.0408 -1.8677
H 2.2318 -1.7806 0.3677
O 0.2852 -0.3330 1.2505
H -0.9222 1.7217 1.4997
O -0.5762 0.9375 -0.3922
H -1.8333 2.4218 0.1463
C -2.6017 0.5734 0.8810
H 0.3740 -1.5650 -1.3466

**O=CCOC(=O)COc1ccccc1, C10H10O4**

Harmonic vibrations (cm^-1): 29, 37, 67, 96, 104, 151, 180, 242, 278, 296, 336, 370, 420, 515, 537, 562, 606, 624, 649, 703, 718, 766, 800, 807, 835, 868, 892, 905, 979, 997, 1016, 1042, 1049, 1107, 1108, 1118, 1128, 1170, 1201, 1256, 1292, 1303, 1319, 1348, 1363, 1392, 1396, 1408, 1459, 1476, 1493, 1535, 1641, 1651, 1792, 1810, 2946, 3052, 3062, 3123, 3123, 3184, 3192, 3204, 3212, 3220
Zero-point energy: 488 kJ/mol
Entropy at 298.15 K (vibrations below 60 cm^-1 counted as 60): 469.5 J/(mol K)
Rotational constants (GHz): 1.225, 0.472, 0.390

24
C10H10O4
H 3.1776 2.1425 -0.6268
H -0.5319 2.7402 1.6360
C -1.8566 -2.8325 0.0126
C -0.5033 1.9114 0.9316
C -1.5383 -1.7742 -0.8256
C -1.2956 -1.4677 1.9201
H -2.1946 -3.7722 -0.3992
H 3.1647 0.9734 -2.8544
C -1.7287 -2.6729 1.3909
H -1.6182 -1.8865 -1.8976
H -1.1951 -1.3228 2.9860
H -1.3582 2.0106 0.2592
O 1.1986 0.6984 -2.5151
O -0.5656 0.7368 1.6916
C 2.7031 1.1631 -0.7053
O 0.9489 3.0951 -0.5453
C 2.3198 0.9270 -2.1458
H -1.9715 -3.4890 2.0567
H 3.4115 0.3969 -0.3941
C 0.7458 2.0983 0.0951
C -1.0983 -0.5561 -0.3091
O 1.5897 1.0577 0.1621
H -0.8192 0.2317 -0.9920
C -0.9846 -0.4095 1.0684

**[N-]=[N+]=CCC(=O)OCBr, C4H5BrN2O2**

Harmonic vibrations (cm^-1): 22, 39, 62, 75, 196, 238, 310, 313, 403, 445, 534, 567, 635, 661, 772, 828, 914, 975, 1026, 1089, 1180, 1202, 1277, 1291, 1323, 1342, 1422, 1465, 1478, 1822, 2133, 3077, 3132, 3150, 3222, 3254
Zero-point energy: 250 kJ/mol
Entropy at 298.15 K (vibrations below 60 cm^-1 counted as 60): 422.5 J/(mol K)
Rotational constants (GHz): 1.613, 0.701, 0.554

14
C4H5BrN2O2
C 0.1401 0.5682 0.7738
H -2.0439 0.2420 1.9198
N 0.8262 -1.7882 -2.4565
H -2.2787 -1.4610 1.3520
H 2.1294 1.1806 0.4116
C 1.3399 0.3328 -1.3735
H 1.2699 1.2157 -1.9834
O -0.2690 1.5884 1.2497
C 1.4828 0.3583 0.1199
N 1.0486 -0.7889 -1.9602
Br -3.0377 0.1783 -0.3477
H 1.9130 -0.5770 0.4754
O -0.5921 -0.5814 0.7087
C -1.9286 -0.4678 1.1102

**[N-]=[N+]=CCC(=O)OCc1ccccc1, C10H10N2O2**

Harmonic vibrations (cm^-1): 10, 20, 29, 58, 81, 163, 180, 222, 261, 296, 363, 411, 420, 449, 506, 526, 541, 620, 629, 634, 696, 710, 769, 839, 862, 883, 909, 942, 992, 996, 1010, 1013, 1020, 1051, 1077, 1110, 1174, 1198, 1202, 1206, 1244, 1247, 1288, 1340, 1356, 1368, 1408, 1441, 1452, 1491, 1498, 1535, 1635, 1655, 1799, 2132, 3062, 3090, 3109, 3150, 3174, 3184, 3194, 3202, 3210, 3248
Zero-point energy: 488 kJ/mol
Entropy at 298.15 K (vibrations below 60 cm^-1 counted as 60): 480.3 J/(mol K)
Rotational constants (GHz): 1.224, 0.356, 0.314

24
C10H10N2O2
H 0.1491 0.3432 2.8927
H 2.6565 0.2146 -0.8789
H 1.4368 1.4711 -1.2017
C 1.6154 0.4976 -0.7523
C 0.7016 -0.5452 -1.3231
N -2.9304 1.4457 3.5327
H -0.8316 0.8462 -1.8705
O -0.2424 2.0595 0.3589
C 0.4567 1.4118 1.0920
C -1.3801 -1.1724 -2.3725
H 2.0385 -2.1635 -0.8806
C -0.5341 -0.1930 -1.8640
N -1.8850 1.8562 3.3421
H -1.6577 -3.2695 -2.7370
H -2.3363 -0.8918 -2.7908
C -0.9991 -2.5094 -2.3412
H 1.3359 1.6107 3.0121
H 0.5334 -3.9051 -1.7789
C -0.6775 2.2973 3.1629
O 1.4522 0.6094 0.6815
C 0.2325 -2.8674 -1.8021
H -0.5648 3.3661 3.2104
C 1.0783 -1.8876 -1.2973
C 0.3523 1.3756 2.6056

**[N-]=[N+]=NC(=O)CC(=O)OCC=O, C5H5N3O4**

Harmonic vibrations (cm^-1): 20, 48, 51, 94, 110, 115, 153, 185, 290, 303, 333, 409, 505, 540, 597, 613, 662, 731, 784, 840, 862, 906, 938, 970, 1104, 1110, 1124, 1184, 1222, 1289, 1314, 1372, 1398, 1407, 1453, 1463, 1775, 1800, 1825, 2216, 2941, 3065, 3088, 3123, 3145
Zero-point energy: 296 kJ/mol
Entropy at 298.15 K (vibrations below 60 cm^-1 counted as 60): 458.8 J/(mol K)
Rotational constants (GHz): 3.241, 0.387, 0.379

17
C5H5N3O4
N -3.2176 1.9193 -3.5899
H 0.7030 -0.6343 -2.0919
O 1.8573 0.2861 0.0149
H 1.1256 0.9453 2.2244
N -2.4951 1.1626 -3.1855
H -0.5882 -1.3898 -1.1508
H -0.2107 0.0917 3.0232
O -1.0256 1.7089 -1.1518
H 2.0532 -0.9008 3.6466
O -0.0574 -0.2883 1.0479
C 0.5783 0.0033 2.2777
O 1.7069 -2.1018 2.0663
C -0.9491 0.6359 -1.6903
C 1.5286 -1.0928 2.6942
C -0.0134 -0.4758 -1.2888
C 0.7286 -0.1165 -0.0316
N -1.7244 0.2470 -2.8147